# Calculated bonds broken and formed (gas phase, 298.15 K, bond dissociation enthalpies in kJ/mol, machine-learned potential, ±2 kJ/mol)

CSC1CCCCC1CN + hydrogen peroxide, OO → CSC1CCCCC1CO + hydroxylamine, NO
Broken: C-N in CSC1CCCCC1CN 360.1, O-O in hydrogen peroxide, OO 209.5
Formed: C-O in CSC1CCCCC1CO 401.1, N-O in hydroxylamine, NO 265.9
ΔH = 569.6 - 667.0 = -97.4 kJ/mol